Computed effects of one substituent (gas phase, 298.15 K, from a machine-learned potential, ±2 kJ/mol):

Bond dissociation enthalpy

substituent: molecule, product, bond dissociation enthalpy (kJ/mol)
amino: Nc1ncc(C(=O)O)cn1, Nc1n[c]c(C(=O)O)cn1 + [H], 450.3
phenyl: O=C(O)c1cnc(-c2ccccc2)nc1, O=C(O)c1[c]nc(-c2ccccc2)nc1 + [H], 448.1
carbamoyl: NC(=O)c1ncc(C(=O)O)cn1, NC(=O)c1n[c]c(C(=O)O)cn1 + [H], 451.0
methoxy: COc1ncc(C(=O)O)cn1, COc1n[c]c(C(=O)O)cn1 + [H], 450.3
hydroxy: O=C(O)c1cnc(O)nc1, O=C(O)c1[c]nc(O)nc1 + [H], 452.7

H: CNC(=O)COS(=O)(=O)O, CNC(=O)[CH]OS(=O)(=O)O + [H], 389.8
methylthio: CSCNC(=O)COS(=O)(=O)O, CSCNC(=O)[CH]OS(=O)(=O)O + [H], 389.2
phenyl: O=C(COS(=O)(=O)O)NCc1ccccc1, O=C([CH]OS(=O)(=O)O)NCc1ccccc1 + [H], 389.7
isopropyl: CC(C)CNC(=O)COS(=O)(=O)O, CC(C)CNC(=O)[CH]OS(=O)(=O)O + [H], 389.4
methoxycarbonyl: COC(=O)CNC(=O)COS(=O)(=O)O, COC(=O)CNC(=O)[CH]OS(=O)(=O)O + [H], 392.3

Deprotonation enthalpy

substituent: molecule, product, deprotonation enthalpy (kJ/mol)
carboxy: CS(=O)(=O)NC(=O)NC(=O)O, CS(=O)(=O)NC(=O)[N-]C(=O)O, 1361.8
methoxy: CONC(=O)NS(C)(=O)=O, CO[N-]C(=O)NS(C)(=O)=O, 1408.2
2-furyl: CS(=O)(=O)NC(=O)Nc1ccco1, CS(=O)(=O)NC(=O)[N-]c1ccco1, 1382.4
H: CS(=O)(=O)NC(N)=O, CS(=O)(=O)NC([NH-])=O, 1447.5
propargyl: C#CCNC(=O)NS(C)(=O)=O, C#CC[N-]C(=O)NS(C)(=O)=O, 1424.3